**Isomers, calculated (isolated molecules, 298.15 K, ±1.9 kJ/mol)**

C5H5F4N

{"isomer": "FC(F)/C=C/C=N/C(F)F", "enthalpy_above_the_lowest_of_these_kj_per_mol": 89.0}
{"isomer": "N#C[C@H](CC(F)F)C(F)F", "enthalpy_above_the_lowest_of_these_kj_per_mol": 17.4}
{"isomer": "N#C[C@H](CCF)C(F)(F)F", "enthalpy_above_the_lowest_of_these_kj_per_mol": 0.0}

C6H10F3NO

{"isomer": "CC[C@H](C(=O)NC)C(F)(F)F", "enthalpy_above_the_lowest_of_these_kj_per_mol": 32.9}
{"isomer": "C/N=C(\\CCCO)C(F)(F)F", "enthalpy_above_the_lowest_of_these_kj_per_mol": 166.5}
{"isomer": "NC(=O)CCCCC(F)(F)F", "enthalpy_above_the_lowest_of_these_kj_per_mol": 0.0}
{"isomer": "CC/C(COC(F)(F)F)=N\\C", "enthalpy_above_the_lowest_of_these_kj_per_mol": 147.2}
{"isomer": "CC(=O)NCCCC(F)(F)F", "enthalpy_above_the_lowest_of_these_kj_per_mol": 14.5}
{"isomer": "CC(=O)C[C@H](N)CC(F)(F)F", "enthalpy_above_the_lowest_of_these_kj_per_mol": 63.5}

C5H11O4P

{"isomer": "COP(OC)OC[C@H]1CO1", "enthalpy_above_the_lowest_of_these_kj_per_mol": 186.0}
{"isomer": "COP(=O)(/C=C\\CO)OC", "enthalpy_above_the_lowest_of_these_kj_per_mol": 0.0}